Conformers, computed (gas phase, atoms numbered as in the SMILES, hydrogens last, from a machine-learned potential, ±0.1 kcal/mol)

**CC[C@H]1C[C@@H](N)CCC1=O**

{"conformer": "1", "shape": "C1-C2-C3-C4 165°; C4-C5-N6-H20 -179°", "relative_energy_kcal_per_mol": 0.00}
{"conformer": "2", "shape": "C1-C2-C3-C4 166°; C4-C5-N6-H20 -57°", "relative_energy_kcal_per_mol": 0.17}
{"conformer": "3", "shape": "C1-C2-C3-C4 63°; C4-C5-N6-H20 -179°", "relative_energy_kcal_per_mol": 0.31}
{"conformer": "4", "shape": "C1-C2-C3-C4 64°; C4-C5-N6-H20 -57°", "relative_energy_kcal_per_mol": 0.52}
{"conformer": "5", "shape": "C1-C2-C3-C4 -54°; C4-C5-N6-H20 -57°", "relative_energy_kcal_per_mol": 0.89}

**CC[C@H]1C[C@H](OC)CCC1=O**

{"conformer": "1", "shape": "C1-C2-C3-C4 168°; C4-C5-O6-C7 69°", "relative_energy_kcal_per_mol": 0.00}
{"conformer": "2", "shape": "C1-C2-C3-C4 67°; C4-C5-O6-C7 68°", "relative_energy_kcal_per_mol": 0.29}

**CC[C@H]1C[C@@H](OC)CCC1=O**

{"conformer": "1", "shape": "C1-C2-C3-C4 167°; C4-C5-O6-C7 -74°", "relative_energy_kcal_per_mol": 0.00}
{"conformer": "2", "shape": "C1-C2-C3-C4 166°; C4-C5-O6-C7 -165°", "relative_energy_kcal_per_mol": 0.03}
{"conformer": "3", "shape": "C1-C2-C3-C4 64°; C4-C5-O6-C7 -76°", "relative_energy_kcal_per_mol": 0.31}
{"conformer": "4", "shape": "C1-C2-C3-C4 59°; C4-C5-O6-C7 -166°", "relative_energy_kcal_per_mol": 1.37}
{"conformer": "5", "shape": "C1-C2-C3-C4 165°; C4-C5-O6-C7 62°", "relative_energy_kcal_per_mol": 2.03}

**CC[C@H]1C[C@H](S)CCC1=O**

{"conformer": "1", "shape": "C1-C2-C3-C4 166°; C4-C5-S6-H20 174°", "relative_energy_kcal_per_mol": 0.00}
{"conformer": "2", "shape": "C1-C2-C3-C4 166°; C4-C5-S6-H20 60°", "relative_energy_kcal_per_mol": 0.09}
{"conformer": "3", "shape": "C1-C2-C3-C4 65°; C4-C5-S6-H20 175°", "relative_energy_kcal_per_mol": 0.36}
{"conformer": "4", "shape": "C1-C2-C3-C4 176°; C4-C5-S6-H20 -180°", "relative_energy_kcal_per_mol": 1.03}
{"conformer": "5", "shape": "C1-C2-C3-C4 175°; C4-C5-S6-H20 58°", "relative_energy_kcal_per_mol": 1.12}

**CC[C@H]1C[C@@H]([N+](=O)[O-])CCC1=O**

{"conformer": "1", "shape": "C1-C2-C3-C4 165°; C4-C5-N6-O7 60°", "relative_energy_kcal_per_mol": 0.00}
{"conformer": "2", "shape": "C1-C2-C3-C4 63°; C4-C5-N6-O7 61°", "relative_energy_kcal_per_mol": 0.25}
{"conformer": "3", "shape": "C1-C2-C3-C4 171°; C4-C5-N6-O7 130°", "relative_energy_kcal_per_mol": 1.12}
{"conformer": "4", "shape": "C1-C2-C3-C4 -57°; C4-C5-N6-O7 -92°", "relative_energy_kcal_per_mol": 2.51}
{"conformer": "5", "shape": "C1-C2-C3-C4 71°; C4-C5-N6-O7 -93°", "relative_energy_kcal_per_mol": 2.70}

**CC[C@H]1CCC(=O)[C@H](C#N)C1**

{"conformer": "1", "shape": "C1-C2-C3-C4 173°", "relative_energy_kcal_per_mol": 0.00}
{"conformer": "2", "shape": "C1-C2-C3-C4 -63°", "relative_energy_kcal_per_mol": 0.83}
{"conformer": "3", "shape": "C1-C2-C3-C4 175°", "relative_energy_kcal_per_mol": 2.22}
{"conformer": "4", "shape": "C1-C2-C3-C4 62°", "relative_energy_kcal_per_mol": 2.23}
{"conformer": "5", "shape": "C1-C2-C3-C4 178°", "relative_energy_kcal_per_mol": 4.06}